Geometry, calculated (gas phase, Å, at the energy minimum):

CP(C)[C@@H]1[C@@H]2C=CC=C[C@@H]21, C9H13P:

23
CP(C)[C@@H]1[C@@H]2C=CC=C[C@@H]21
C 0.6559 -1.4718 -1.5904
C -0.6079 -2.4883 0.2286
H -1.2019 1.1405 2.3324
H -2.4294 -0.0022 -1.0965
H -0.4300 0.0890 -2.6433
H 2.5984 2.1116 1.1294
H 0.2628 1.9249 2.9224
C -0.2785 -0.3394 -1.6620
H -2.5052 -1.7070 0.7168
H 1.4392 -1.5268 -2.3346
C -0.4095 0.6414 -0.5153
C -1.4941 -0.3950 -0.7219
C -1.5933 -1.5746 0.1497
H 1.4211 2.7703 -0.0241
H -0.6075 2.6127 1.5361
H 2.4882 1.4299 -0.4930
C 1.9091 1.8583 0.3244
H -0.7061 -3.3289 0.9010
C -0.3088 1.6845 2.0264
C 0.5383 -2.4360 -0.6585
P 0.7009 0.6096 0.9276
H -0.7025 1.6365 -0.8345
H 1.2607 -3.2392 -0.6208

Rotational constants (GHz): 1.915, 0.929, 0.843

CS(=O)(=O)[C@H]1[C@@H]2C=CC=C[C@@H]21, C8H10O2S:

21
CS(=O)(=O)[C@H]1[C@@H]2C=CC=C[C@@H]21
C -0.2357 -0.1106 -0.5189
O -1.5624 -1.0297 -2.5436
O -1.7712 -2.1748 -0.3465
H 2.3227 2.3018 1.6773
C 0.9319 -0.9542 -0.0824
H -3.8781 -0.3808 -1.0513
H -2.8319 1.0581 -1.1828
H 0.7737 -2.0212 -0.1510
C 0.7050 0.9605 1.6001
H 0.1864 1.4173 2.4317
H 3.6957 1.0882 0.0005
H -3.0103 0.2146 0.3929
C 0.0821 -0.2003 0.9500
H 2.9478 -1.0268 -0.9448
C 2.7027 0.7208 0.2166
C -2.9744 0.1019 -0.6869
C 1.8997 1.4314 1.1964
S -1.6374 -0.9689 -1.1144
H -0.6056 -0.8015 1.5290
H -0.0257 0.8112 -1.0446
C 2.2850 -0.4372 -0.3273

Rotational constants (GHz): 2.239, 0.648, 0.591

C[S@@](=O)[C@H]1[C@@H]2C=CC=C[C@@H]21, C8H10OS:

20
C[S@@](=O)[C@H]1[C@@H]2C=CC=C[C@@H]21
C 0.7682 2.0541 0.7008
H -0.6905 3.5258 1.0645
H 0.2675 -4.0735 0.1349
H -2.4137 2.4980 -0.3963
C -0.1133 -3.0565 0.1833
H -1.9172 0.5281 -1.7321
H 0.4126 -0.4522 -1.6490
H -0.8660 -2.9736 0.9660
H 2.1328 0.5763 -0.1891
H -0.5146 -2.7522 -0.7810
C 0.0331 0.1192 -0.8113
C -0.4674 2.5787 0.5940
C -1.2152 0.8713 -0.9841
H -0.3751 -0.3494 1.3335
H 1.5507 2.5955 1.2146
O 2.1574 -1.9777 -0.6069
C 1.1058 0.7568 0.1003
S 1.2723 -1.9875 0.5842
C -1.4761 1.9774 -0.2615
C 0.3488 -0.4585 0.5352

Rotational constants (GHz): 2.697, 0.758, 0.676

Cl[C@@H]1[C@H]2C=CC=C[C@@H]12, C7H7Cl:

15
Cl[C@@H]1[C@H]2C=CC=C[C@@H]12
H -2.1595 0.0537 0.6424
H -0.5313 -0.4491 2.4875
H -1.3996 -0.1037 -1.7634
C 1.0814 -0.7252 1.1530
Cl -1.9904 2.4883 -0.7916
C -0.7193 1.3812 -0.3176
C -0.6323 0.0687 -1.0223
C -1.1004 0.1659 0.4598
H 2.4965 -1.2285 -0.4344
H 0.1995 1.8861 -0.0608
H 1.7507 -1.0740 1.9267
C -0.1725 -0.3541 1.4719
H 0.9709 -0.7614 -2.2692
C 0.6876 -0.5323 -1.2511
C 1.5187 -0.8155 -0.2308

Rotational constants (GHz): 4.262, 1.150, 0.988